Electron affinities of radicals (computed, isolated molecules, 298.15 K, ±2 kJ/mol)

radical: anion, electron affinity (kJ/mol)
- N#C[CH]C(=CO)C1CC1: N#C[CH-]C(=CO)C1CC1, 154.8
- N#CCC(=C[O])C1CC1: N#CCC(=C[O-])C1CC1, 218.7
- [NH]C=C(CO)C1CC1: [NH-]C=C(CO)C1CC1, 141.9
- NC=C(C[O])C1CC1: NC=C(C[O-])C1CC1, 205.5